Computed electron affinities of radicals (gas phase, 298.15 K, machine-learned potential, ±0.5 kcal/mol):

radical: anion; electron affinity (kcal/mol)
[NH]Cc1ncc(F)cn1: [NH-]Cc1ncc(F)cn1; 26.0
C=NCCC[O]: C=NCCC[O-]; 46.9
O=C(O)[CH]c1cnco1: O=C(O)[CH-]c1cnco1; 49.3
C=Cc1cscc1[O]: C=Cc1cscc1[O-]; 49.8
CC(=O)[CH]CP(C)(C)=O: CC(=O)[CH-]CP(C)(C)=O; 51.3
[NH]c1ncccc1Cl: [NH-]c1ncccc1Cl; 53.3
[CH2]C(=O)CCP(C)(C)=O: [CH2-]C(=O)CCP(C)(C)=O; 53.9
[O]N=Cc1cnsn1: [O-]N=Cc1cnsn1; 54.4
[O]NC(=O)CCC(=O)O: O=C(O)CCC(=O)N[O-]; 56.3
O=C(O)[CH]CC(=O)NO: O=C(O)[CH-]CC(=O)NO; 59.3
O=C(O)C[CH]C(=O)NO: O=C(O)C[CH-]C(=O)NO; 60.6
[CH2]S(=O)(=O)c1ccon1: [CH2-]S(=O)(=O)c1ccon1; 61.4
[C]#CCC#CC: [C-]#CCC#CC; 68.3
O=C(O)CCC(=O)[N]O: O=C(O)CCC(=O)[N-]O; 76.3
[O]C(=O)Cc1cnco1: O=C([O-])Cc1cnco1; 87.9
CON(C([O])=O)C1CO1: CON(C(=O)[O-])C1CO1; 89.6
[O]C(=O)CCC(=O)NO: O=C([O-])CCC(=O)NO; 97.7